Distorted molecules, calculated positions (Å) and forces (eV/Å, ±0.009). Atoms in the order of the SMILES, hydrogens last

O=[N+]([O-])/C=C\C=C\S

Energy above the relaxed shape: 3.07 eV

{"atoms": ["O", "N", "O", "C", "C", "C", "C", "S", "H", "H", "H", "H", "H"],
 "positions": [[0.61, 2.17, -1.04], [0.8, 2.24, 0.27], [1.3, 3.2, 0.71], [0.76, 1.28, 1.26], [0.06, 0.05, 0.87], [-0.19, -0.65, -0.49], [-0.62, -1.8, -0.51], [-1.34, -2.72, -1.89], [0.59, 1.62, 2.44], [-0.09, -0.61, 1.73], [-0.09, 0.05, -1.18], [-0.85, -2.31, 0.48], [-0.76, -1.82, -2.67]],
 "forces": [[-0.42, -1.32, 3.68], [0.72, -0.31, -5.06], [1.77, 5.34, 1.62], [-5.6, -5.85, 1.41], [2.44, 0.71, 0.97], [2.76, 7.21, 5.14], [-4.56, -8.85, 1.38], [1.01, 0.8, 1.07], [1.0, -0.67, -3.77], [-0.11, 0.14, -0.29], [0.5, 2.29, -3.81], [0.59, 0.45, -1.41], [-0.1, 0.06, -0.92]]}

CS(=O)(=O)NC(=S)NCCl

Energy above the relaxed shape: 1.42 eV

{"atoms": ["C", "S", "O", "O", "N", "C", "S", "N", "C", "Cl", "H", "H", "H", "H", "H", "H", "H"],
 "positions": [[0.43, -1.75, -1.17], [1.59, -1.02, -0.07], [2.01, 0.04, -0.61], [2.48, -2.01, 0.42], [0.67, -0.57, 1.24], [-0.42, 0.3, 1.2], [-1.73, 0.02, 2.15], [-0.26, 1.34, 0.35], [-1.34, 2.18, -0.02], [-2.25, 1.52, -1.43], [0.0, -2.63, -0.69], [-0.34, -1.02, -1.42], [0.98, -2.03, -2.06], [0.55, -1.32, 1.91], [0.59, 1.38, -0.19], [-0.96, 3.15, -0.34], [-2.04, 2.27, 0.79]],
 "forces": [[-0.08, -0.25, 0.28], [-6.32, -16.21, 7.99], [6.91, 16.82, -8.59], [-0.2, -0.12, 0.11], [-0.2, -0.22, 0.28], [0.1, -0.29, 0.15], [-0.02, 0.07, -0.03], [0.13, 0.08, -0.11], [-0.01, 0.01, -0.03], [0.0, 0.01, -0.01], [-0.07, -0.02, -0.11], [-0.02, -0.01, -0.01], [0.01, -0.02, -0.01], [-0.06, 0.08, 0.01], [-0.19, 0.08, 0.08], [0.0, 0.01, 0.0], [0.02, -0.01, 0.0]]}

N#CC[C@@H]1C=C[C@H](CO)C=C1

Energy above the relaxed shape: 4.80 eV

{"atoms": ["N", "C", "C", "C", "C", "C", "C", "C", "O", "C", "C", "H", "H", "H", "H", "H", "H", "H", "H", "H", "H", "H"],
 "positions": [[1.0, -2.72, -0.36], [1.62, -1.77, -0.05], [2.36, -0.59, 0.26], [1.45, 0.61, 0.06], [0.56, 0.79, 1.26], [-0.59, 0.76, 1.28], [-1.54, 0.8, -0.11], [-2.57, -0.49, -0.12], [-1.87, -1.68, 0.25], [-0.57, 0.71, -1.2], [0.89, 0.74, -1.14], [3.07, -0.48, -0.48], [2.91, -0.79, 1.22], [2.17, 1.57, 0.23], [1.0, 0.67, 2.29], [-1.38, 0.68, 2.12], [-2.14, 1.66, -0.1], [-3.2, -0.18, 0.46], [-2.9, -0.43, -1.24], [-1.11, -1.8, -0.35], [-0.99, 0.8, -2.22], [1.41, 0.73, -1.99]],
 "forces": [[0.99, 1.73, 0.58], [-1.57, -3.02, -0.84], [-0.16, -0.73, 1.76], [4.85, 3.85, 7.32], [14.69, -1.28, 2.17], [-20.24, -0.06, -1.47], [2.42, -3.16, 2.75], [9.27, -0.79, -8.19], [-0.67, 0.66, -0.56], [3.85, 1.09, -2.48], [-10.25, -0.38, -1.25], [2.09, -0.03, -1.74], [-0.91, 0.96, -0.8], [-0.86, -1.95, -0.53], [0.44, 0.33, -1.35], [2.11, 0.35, -0.78], [-0.64, 1.29, -0.22], [-7.22, 1.95, 6.45], [0.06, -0.74, 1.9], [-0.65, 0.12, 0.5], [0.29, -0.14, 0.42], [2.11, -0.06, -3.64]]}

CC(=O)N[C@H]1NC(=O)[C@H]1OC(C)=O

Energy above the relaxed shape: 2.09 eV

{"atoms": ["C", "C", "O", "N", "C", "N", "C", "O", "C", "O", "C", "C", "O", "H", "H", "H", "H", "H", "H", "H", "H", "H", "H"],
 "positions": [[-3.15, -0.82, 0.34], [-1.95, -1.47, -0.23], [-1.88, -2.63, -0.5], [-0.91, -0.6, -0.51], [0.36, -0.99, -1.01], [0.71, -0.32, -2.36], [1.85, 0.34, -1.71], [2.63, 1.07, -2.17], [1.65, -0.43, -0.43], [1.65, 0.12, 0.9], [1.05, 1.36, 0.88], [1.25, 1.92, 2.31], [0.51, 1.86, 0.03], [-4.03, -1.31, -0.18], [-3.09, 0.28, 0.26], [-3.2, -1.08, 1.36], [-0.97, 0.4, -0.44], [0.34, -2.11, -1.13], [0.41, -0.43, -3.14], [2.44, -1.27, -0.32], [0.97, 1.29, 3.08], [2.34, 2.12, 2.41], [0.73, 2.83, 2.41]],
 "forces": [[-1.02, 0.03, -1.68], [1.01, 1.9, -0.65], [0.0, -1.96, -0.07], [0.55, 0.35, 0.5], [-0.92, -2.02, -2.8], [5.92, 1.89, 15.71], [-2.68, -1.49, -2.14], [1.76, 1.53, -0.34], [1.37, -2.18, 1.64], [-0.49, 0.59, -2.32], [3.69, -3.0, 8.69], [1.64, 1.02, -2.42], [-3.43, 3.02, -6.07], [0.89, 1.06, 0.68], [-0.42, -0.58, -0.1], [-0.18, -0.31, 1.49], [-0.63, 0.16, 0.25], [0.02, 1.08, 0.35], [-4.12, -1.62, -11.59], [-1.23, 1.3, -0.52], [-0.6, -1.72, 1.32], [-0.56, -0.1, 0.04], [-0.55, 1.06, 0.02]]}